Distorted molecules: calculated positions (Å), displacements from the relaxed shape (Å), forces (kcal/mol/Å, ±0.2) and work on the way back, half of force times distance (kcal/mol); atoms in the order of the SMILES, hydrogens last

COCN=C=O

11
positions, displacements, forces, work
C 0.829 0.241 1.243 0.001 -0.004 -0.020 20.4 19.8 8.4 0.1
O 0.975 0.403 -0.160 0.006 -0.008 -0.022 4.5 -4.6 13.3 0.1
C -0.240 0.695 -0.759 -0.009 -0.036 0.004 8.8 44.6 8.1 0.8
N -1.150 -0.365 -0.770 0.030 0.002 0.012 -36.6 -94.5 -12.7 0.7
C -1.079 -1.572 -1.076 -0.032 -0.043 0.007 18.0 185.4 36.0 4.1
O -1.016 -2.655 -1.355 0.033 0.016 -0.024 -6.2 -112.7 -23.7 0.7
H 0.406 1.159 1.696 -0.028 0.004 -0.026 4.8 -7.5 -5.0 0.0
H 1.836 0.068 1.661 0.016 0.027 0.007 -12.7 1.7 -6.3 0.1
H 0.188 -0.579 1.499 0.021 0.011 0.000 -8.1 -13.2 0.6 0.2
H 0.012 1.026 -1.754 -0.002 0.014 0.030 -1.3 -0.8 -10.6 0.2
H -0.733 1.563 -0.237 -0.006 0.001 0.022 8.4 -18.1 -8.2 0.1

Sum of the work: 7.2 kcal/mol. Energy above the relaxed shape: 7.1 kcal/mol

CC(=O)C[C@H](NC(C)=O)OC(C)=O

26
positions, displacements, forces, work
C 2.331 2.602 -0.376 0.000 0.000 0.000 -0.1 0.1 -0.4 0.0
C 1.155 1.725 -0.695 0.000 0.000 0.000 0.7 0.0 -0.2 0.0
O 0.060 2.188 -0.939 0.000 0.000 0.000 -0.8 0.0 0.0 0.0
C 1.425 0.232 -0.719 0.000 0.000 0.000 1.1 0.8 0.7 0.0
C 0.244 -0.636 -0.337 0.000 0.000 0.000 0.8 -1.4 -6.0 0.0
N -0.883 -0.433 -1.175 0.000 0.000 0.000 0.9 0.6 1.6 0.0
C -1.852 -1.402 -1.261 0.000 0.000 0.000 -0.9 -2.3 0.3 0.0
C -3.101 -0.971 -1.985 0.000 0.000 0.000 0.1 0.2 0.4 0.0
O -1.701 -2.515 -0.797 0.000 0.000 0.000 0.0 1.7 -0.5 0.0
O -0.157 -0.328 1.026 0.000 0.000 0.000 14.6 -11.9 12.7 0.0
C 0.559 -0.934 1.993 0.000 0.000 0.000 98.9 -63.9 -30.4 0.0
C -0.047 -0.687 3.342 0.000 0.000 0.000 6.7 -4.0 -2.5 0.0
O 1.649 -1.651 1.759 0.099 -0.065 -0.022 -122.0 80.8 24.6 8.9
H 2.082 3.644 -0.550 0.000 0.000 0.000 -0.1 0.0 0.0 0.0
H 2.604 2.457 0.670 0.000 0.000 0.000 0.2 -0.1 0.4 0.0
H 3.195 2.311 -0.973 0.000 0.000 0.000 0.0 -0.2 -0.1 0.0
H 1.735 -0.021 -1.737 0.000 0.000 0.000 -0.3 -0.2 0.4 0.0
H 2.260 -0.008 -0.063 0.000 0.000 0.000 -0.7 -0.3 -0.1 0.0
H 0.517 -1.687 -0.364 0.000 0.000 0.000 0.0 0.4 1.0 0.0
H -1.116 0.527 -1.375 0.000 0.000 0.000 0.0 0.3 -0.4 0.0
H -3.679 -0.311 -1.338 0.000 0.000 0.000 -0.1 -0.2 -0.2 0.0
H -3.694 -1.849 -2.218 0.000 0.000 0.000 0.0 0.0 0.0 0.0
H -2.861 -0.427 -2.896 0.000 0.000 0.000 0.1 0.1 -0.1 0.0
H 0.621 -1.055 4.112 0.000 0.000 0.000 -0.1 -0.1 0.2 0.0
H -0.243 0.374 3.477 0.000 0.000 0.000 0.6 0.1 -1.0 0.0
H -1.001 -1.209 3.398 0.000 0.000 0.000 0.2 -0.6 -0.6 0.0

Sum of the work: 8.9 kcal/mol. Energy above the relaxed shape: 10.2 kcal/mol

O=C(CF)[C@H](O)c1ccc(F)cc1

21
positions, displacements, forces, work
O -1.487 1.721 2.135 -0.090 0.078 -0.015 26.9 0.9 -14.1 1.1
C -0.486 1.560 1.448 -0.085 0.084 -0.034 27.0 -44.8 53.6 3.9
C 0.843 1.185 2.141 -0.069 0.038 -0.011 32.0 -31.2 29.0 1.9
F 2.126 1.391 1.416 0.146 -0.084 0.074 -64.2 -7.1 16.6 3.8
C -0.477 1.557 0.020 -0.006 0.030 0.058 -83.0 -105.8 -26.2 2.1
O -1.721 1.928 -0.387 0.014 -0.065 0.035 8.6 7.3 -94.7 1.8
C -0.176 0.092 -0.665 0.013 -0.040 -0.100 -73.8 95.2 94.8 7.1
C 1.062 -0.120 -1.115 0.008 0.078 -0.020 109.5 -72.4 -54.4 1.8
C 1.354 -1.471 -1.583 0.042 0.017 -0.035 -163.7 42.9 72.1 4.3
C 0.198 -2.534 -1.435 -0.106 -0.104 0.021 82.4 75.1 -17.5 8.5
F 0.654 -3.685 -1.947 0.111 -0.008 -0.055 -21.4 -13.1 4.8 1.3
C -1.048 -2.266 -0.946 -0.103 -0.133 -0.008 173.7 210.1 26.9 23.0
C -1.224 -0.728 -0.420 -0.039 0.113 0.071 295.5 -190.3 -155.2 22.0
H 0.871 -0.047 2.502 -0.074 -0.124 0.144 -5.8 90.2 -20.6 6.9
H 0.849 1.973 2.939 -0.136 0.268 -0.144 11.8 -31.9 -1.4 5.0
H 0.191 2.175 -0.302 -0.114 -0.030 0.096 99.8 86.4 -48.4 9.3
H -2.219 2.063 0.352 0.033 -0.011 -0.039 -54.0 14.7 71.2 2.4
H 1.895 0.696 -1.104 0.066 0.143 0.051 -41.7 -38.5 -1.3 4.2
H 2.277 -1.779 -1.790 0.011 -0.018 0.181 78.2 -29.9 -27.5 1.8
H -1.798 -2.804 -1.008 -0.094 0.096 -0.113 -158.5 -123.3 -5.6 -1.8
H -2.054 -0.607 -0.161 0.103 -0.027 -0.064 -279.4 65.5 97.9 18.4

Sum of the work: 128.7 kcal/mol. Energy above the relaxed shape: 132.0 kcal/mol

CC[C@H]1N[C@@H]1C(F)F

17
positions, displacements, forces, work
C -0.617 -1.314 1.698 -0.090 -0.033 -0.080 -20.1 78.6 31.9 1.7
C 0.401 -1.277 0.511 0.000 0.085 -0.062 44.2 -15.0 196.7 6.7
C 0.656 0.123 0.106 -0.060 0.123 0.084 -428.4 -449.1 -174.4 22.1
N 1.200 0.179 -1.030 -0.001 0.017 0.323 107.0 -130.9 -366.9 60.4
C -0.192 0.352 -1.141 -0.030 -0.236 -0.134 404.1 312.2 189.5 55.6
C -0.317 2.004 -1.102 0.051 -0.056 -0.033 -15.3 44.5 -21.6 1.3
F -1.335 2.385 -0.213 0.053 -0.038 0.030 3.4 -14.7 -40.9 0.2
F -0.561 2.632 -2.536 0.170 0.198 -0.212 -0.2 -42.5 81.1 12.8
H -1.624 -0.737 1.473 -0.153 0.072 -0.034 45.0 -25.1 2.6 4.4
H -0.936 -2.244 2.208 -0.194 0.027 0.032 17.9 6.4 -14.1 1.9
H -0.070 -0.594 2.477 0.007 0.097 -0.099 -34.0 -39.3 -24.7 0.8
H 1.332 -1.870 1.106 0.000 -0.009 0.255 -38.9 42.1 -47.5 6.2
H 0.089 -1.923 -0.166 0.148 0.040 0.050 -27.4 -53.2 -90.4 5.4
H 1.137 0.600 0.499 -0.056 -0.081 -0.219 319.5 391.1 362.4 64.5
H 1.121 -0.896 -1.751 -0.040 -0.168 0.087 36.7 74.1 68.8 4.0
H -0.977 0.223 -1.368 0.025 0.223 -0.010 -415.3 -140.4 -133.1 20.2
H 0.472 2.720 -0.734 -0.053 0.102 0.057 1.8 -39.1 -19.2 2.6

Sum of the work: 270.7 kcal/mol. Energy above the relaxed shape: 268.6 kcal/mol